**Bond dissociation enthalpy by substituent, calculated (isolated molecules, 298.15 K, ±0.5 kcal/mol)**

substituent      molecule         product                   bond dissociation enthalpy (kcal/mol)
acetamido        CC(=O)NCC#CCC#N  CC(=O)N[CH]C#CCC#N + [H]  82.1
formyl           N#CCC#CCC=O      N#CCC#C[CH]C=O + [H]      83.4
methoxycarbonyl  COC(=O)CC#CCC#N  COC(=O)[CH]C#CCC#N + [H]  86.0
fluoro           N#CCC#CCF        N#CCC#C[CH]F + [H]        89.4
aminomethyl      N#CCC#CCCN       N#CCC#C[CH]CN + [H]       90.5

substituent  molecule       product                 bond dissociation enthalpy (kcal/mol)
tert-butyl   CC(C)(C)CCCCO  CC(C)(C)C[CH]CCO + [H]  97.7
methyl       CCCCCO         CC[CH]CCO + [H]         98.6
isopropyl    CC(C)CCCCO     CC(C)C[CH]CCO + [H]     98.7
ethyl        CCCCCCO        CCC[CH]CCO + [H]        98.8
vinyl        C=CCCCCO       C=CC[CH]CCO + [H]       99.0